Bond strengths (computed, isolated molecules, 298.15 K, ±0.5 kcal/mol)

**C=CCCC(C)Br**

bond: radicals formed, bond dissociation enthalpy (kcal/mol)
C-C: [CH]=C + [CH2]CC(C)Br, 101.1
C-C: [CH2]C=C + [CH2]C(C)Br, 73.5
C-C: [CH2]CC=C + C[CH]Br, 90.0
C-C: C=CCC[CH]Br + [CH3], 90.2
C-Br: C=CCC[CH]C + [Br], 72.1
C-H: [CH]=CCCC(C)Br + [H], 111.5
C-H: C=[C]CCC(C)Br + [H], 107.6
C-H: C=C[CH]CC(C)Br + [H], 86.0
C-H: C=CC[CH]C(C)Br + [H], 96.6
C-H: C=CCC[C](C)Br + [H], 97.9
C-H: [CH2]C(Br)CCC=C + [H], 100.4

**CC(=O)CC(=O)NCO**

C-C: [CH3] + O=[C]CC(=O)NCO, 86.4
C-C: C[C]=O + [CH2]C(=O)NCO, 80.7
C-C: [CH2]C(C)=O + O=[C]NCO, 84.3
C-N: CC(=O)C[C]=O + [NH]CO, 100.2
C-N: CC(=O)CC([NH])=O + [CH2]O, 100.2
C-O: [CH2]NC(=O)CC(C)=O + [OH], 92.4
C-H: [CH2]C(=O)CC(=O)NCO + [H], 96.2
C-H: CC(=O)[CH]C(=O)NCO + [H], 91.2
N-H: CC(=O)CC(=O)[N]CO + [H], 111.2
C-H: CC(=O)CC(=O)N[CH]O + [H], 92.1
O-H: CC(=O)CC(=O)NC[O] + [H], 107.8

**C=NC**

C-N: C=[N] + [CH3], 72.7
C-H: [CH]=NC + [H], 96.9
C-H: [CH2]N=C + [H], 88.5

**NCN1CCC(C=O)C1**

C-N: [NH2] + [CH2]N1CCC(C=O)C1, 81.0
C-N: [CH2]N + O=CC1CC[N]C1, 73.9
C-C: NCN1C[CH]CC1 + [CH]=O, 81.1
N-H: [NH]CN1CCC(C=O)C1 + [H], 101.2
C-H: N[CH]N1CCC(C=O)C1 + [H], 92.9
C-H: NCN1[CH]CC(C=O)C1 + [H], 91.6
C-H: NCN1C[CH]C(C=O)C1 + [H], 98.6
C-H: NCN1CC[C](C=O)C1 + [H], 86.6
C-H: NCN1CCC([C]=O)C1 + [H], 89.1
C-H: NCN1[CH]C(C=O)CC1 + [H], 89.0